Computed isomers (isolated molecules, 298.15 K, from a machine-learned potential, ±0.3 kcal/mol)

C15H23N3O4

| isomer | relative enthalpy (kcal/mol) |
| --- | --- |
| CCO[C@@]12CCCO[C@@]1(C)OCC[C@@H]2NC(=O)c1cnc[nH]1 | 11.7 |
| CCO[C@@]12CCCO[C@@]1(C)OCC[C@H]2NC(=O)c1cnc[nH]1 | 7.1 |
| CCO[C@@]12CCCO[C@]1(C)OCC[C@@H]2NC(=O)c1cnc[nH]1 | 1.8 |
| CCO[C@@]12CCCO[C@]1(C)OCC[C@H]2NC(=O)c1cnc[nH]1 | 0.0 |

C5H5F3O2

| isomer | relative enthalpy (kcal/mol) |
| --- | --- |
| C/C(=C/C=O)OC(F)(F)F | 0.5 |
| C/C(=C\C=O)OC(F)(F)F | 0.0 |

C12H14N4O3

| isomer | relative enthalpy (kcal/mol) |
| --- | --- |
| CCO[C@@H](Oc1nnc[nH]1)c1cccc(/C=N\O)c1 | 3.1 |
| CCO[C@@H](Oc1nnc[nH]1)c1cccc(/C=N/O)c1 | 0.0 |

C20H28N2

| isomer | relative enthalpy (kcal/mol) |
| --- | --- |
| CC(C)[C@@H](CC[C@H]1CCCc2[nH]ccc21)c1ccccc1N | 0.8 |
| CC(C)[C@@H](CC[C@@H]1CCCc2[nH]ccc21)c1ccccc1N | 0.0 |